## Electron affinities of radicals (calculated, gas phase, 298.15 K, ±0.02 eV)

radical,anion,electron affinity (eV)
[C]#CCc1ccc(SC)o1,[C-]#CCc1ccc(SC)o1,3.110